# Calculated conformers (gas phase, atoms numbered as in the SMILES, hydrogens last, from a machine-learned potential, ±0.4 kJ/mol)

## C=Cc1cc(OC(C)=O)ccc1C(F)(F)F

conformer: shape, energy above the lowest (kJ/mol)
1: C1-C2-C3-C4 -31°; C4-C5-O6-C7 55°; C5-O6-C7-C8 -179°; C11-C12-C13-F14 124°, 0.0
2: C1-C2-C3-C4 29°; C4-C5-O6-C7 60°; C5-O6-C7-C8 179°; C11-C12-C13-F14 116°, 1.7
3: C1-C2-C3-C4 120°; C4-C5-O6-C7 57°; C5-O6-C7-C8 -179°; C11-C12-C13-F14 12°, 13.0
4: C1-C2-C3-C4 -28°; C4-C5-O6-C7 -95°; C5-O6-C7-C8 1°; C11-C12-C13-F14 -117°, 18.7

## O=C(C1CCCCC1)[C@@H]1CCNCNC1

1: O1-C2-C3-C4 98°; O1-C2-C9-C10 154°; C2 on C3 equatorial, 0.0
2: O1-C2-C3-C4 -26°; O1-C2-C9-C10 89°; C2 on C3 equatorial, 3.5
3: O1-C2-C3-C4 -1°; O1-C2-C9-C10 3°; C2 on C3 equatorial, 5.5
4: O1-C2-C3-C4 122°; O1-C2-C9-C10 56°; C2 on C3 equatorial, 8.0
5: O1-C2-C3-C4 77°; O1-C2-C9-C10 22°; C2 on C3 equatorial, 11.0